Geometry (calculated, isolated molecules, Å, at the energy minimum):

**CS(=O)(=O)CC(=C=O)C=O, C5H6O4S**

16
C5H6O4S
O -1.1735 -2.0120 -0.9999
H -1.4393 1.6370 0.0539
C 0.9106 -0.8163 1.5344
C -0.6251 -1.1760 -1.6876
O -0.2932 1.2756 2.5124
S 0.3194 0.8283 1.2980
O 1.3624 1.6026 0.6840
O 0.8972 1.6710 -2.7289
C -0.9735 0.6526 0.0773
C 0.2788 1.0084 -2.0234
H 1.7023 -0.7378 2.2758
H 1.3052 -1.1954 0.5965
H 0.0983 -1.4370 1.9008
H -0.2263 -1.4242 -2.6831
H -1.6930 -0.0803 0.4385
C -0.4502 0.2034 -1.2486

Rotational constants (GHz): 1.589, 0.966, 0.708

**CS(=O)(=O)CC(=C=O)OC(F)(F)F, C5H5F3O4S**

18
C5H5F3O4S
C 0.7421 1.8930 0.5578
H 0.6628 -1.4653 0.6909
O 1.6159 0.7728 -1.8011
O 1.8776 -1.7013 -1.8817
H -0.5408 -0.6484 -2.9555
F -1.8033 -0.7657 1.1400
H -0.8939 -1.6638 -1.5293
H 2.2409 -0.6720 0.6053
C -0.5243 -0.7009 -1.8692
F -2.1144 1.3510 1.2746
O 0.8776 3.0018 0.2658
O -0.2357 0.4900 2.1133
C 0.5308 0.6380 0.9432
C -1.5608 0.3124 1.8941
F -2.1416 0.1494 3.0613
H -1.0906 0.1208 -1.4410
S 1.1749 -0.5421 -1.4254
C 1.1827 -0.5696 0.3569

Rotational constants (GHz): 1.194, 0.486, 0.410

**CS(=O)(=O)CC(=C=O)c1cccs1, C8H8O3S2**

21
C8H8O3S2
H 0.9039 1.8023 2.1427
S 1.6888 -0.0413 -1.5204
C 0.7410 -0.8236 2.1917
O -1.8327 1.1587 2.2400
H -2.8374 1.6121 -0.3918
H -0.1657 -2.6486 0.1305
C 0.7209 -2.3766 -1.8838
C 0.7496 -0.0871 1.0893
S -1.1802 1.8821 1.1872
H 1.0424 1.9272 0.3881
C 0.8591 -0.7785 -0.1974
C -1.7989 1.2908 -0.3566
H -1.7304 0.2068 -0.3820
O -1.2082 3.3155 1.1687
C 0.5461 1.3929 1.1978
H -1.2328 1.7428 -1.1665
H 1.7412 -1.3773 -3.5584
C 1.4027 -1.3922 -2.5366
C 0.3986 -2.0223 -0.5452
H 0.4393 -3.3099 -2.3455
O 0.7528 -1.4739 3.1484

Rotational constants (GHz): 0.975, 0.459, 0.371

**CS(=O)(=O)CC(S)=C=O, C4H6O3S2**

15
C4H6O3S2
H 0.2538 -1.8421 -1.1000
S -0.2700 0.4031 -1.2771
H -0.5123 1.6155 0.7400
H -2.0918 1.0754 0.0667
O -1.1272 0.1627 -2.3991
C 0.3228 -0.8459 2.0363
O -0.0683 -0.7037 3.1182
O 1.0550 0.9185 -1.4744
H 2.7366 0.0507 0.1101
S 2.5312 -1.1445 0.6850
H -1.1528 -1.4320 -0.1021
C -0.1381 -1.1357 -0.3673
C -1.1097 1.4825 -0.1573
C 0.7770 -1.0314 0.8088
H -1.2063 2.4269 -0.6877

Rotational constants (GHz): 1.823, 0.849, 0.678

**C[S@](=O)C(=C=O)CS(C)(=O)=O, C5H8O4S2**

19
C5H8O4S2
H -0.8737 2.0232 -1.1946
H 2.8606 1.2577 1.2383
H -1.4800 -3.5810 -0.4235
C -0.1907 1.2175 -0.9231
O 1.4502 3.1778 -0.4392
S 0.9372 2.0139 0.2204
O 0.8740 -1.9673 -0.4741
C -1.6607 -2.5601 -0.0979
O 0.2222 2.1413 1.4605
C -1.6068 0.0774 0.7738
O -2.2925 0.0249 1.7013
S -0.4536 -1.5701 -0.9875
H -1.4832 -2.4830 0.9732
C 2.2417 0.8522 0.4412
H -2.6704 -2.2526 -0.3615
C -0.8775 0.0304 -0.3277
H 2.8059 0.7804 -0.4841
H 0.3706 0.9313 -1.8127
H 1.8269 -0.1140 0.7176

Rotational constants (GHz): 1.442, 0.603, 0.496

**C[S@](=O)C(=C=O)Cc1ccc(C#N)cc1, C11H9NO2S**

24
C11H9NO2S
H 1.6763 0.8231 1.0805
H -0.8745 3.5979 -1.6908
C 0.1382 0.6220 -0.4009
H 2.3441 -3.6559 2.3704
H 0.6424 2.6637 0.0268
C -1.5655 1.6728 -2.3381
H 1.7089 -0.6887 0.1793
C -0.6331 -0.2305 -1.1953
H 2.2402 -2.1387 3.3142
N -3.1504 2.6505 -4.1420
C 2.1120 -2.5941 2.3349
C -0.6517 -0.1595 2.4762
C -1.4792 0.2883 -2.1605
C -2.4428 2.2133 -3.3360
O 0.3373 -2.9921 0.4658
C 1.0493 0.0419 0.6514
C 0.0467 1.9984 -0.5844
C 0.2965 -0.7020 1.7362
H -2.0745 -0.3671 -2.7792
C -0.8018 2.5298 -1.5483
H -0.5627 -1.3007 -1.0431
O -1.4734 0.3046 3.1458
H 2.7307 -2.1056 1.5854
S 0.3868 -2.4712 1.8518

Rotational constants (GHz): 1.179, 0.262, 0.245